**Car of single atoms of Si, Si26, computed**

Start (Å):
Si (-6.92, -0.03, 0.04); Si (-4.98, -0.01, -0.06); Si (-2.88, 0.08, -0.01); Si (-0.91, -0.05, -0.01); Si (1.13, 0.02, -0.06); Si (3.40, -0.09, 0.00); Si (5.40, 0.00, 0.01); Si (7.05, 0.41, 0.00); Si (7.08, 2.46, 0.05); Si (5.17, 2.78, -0.11); Si (3.39, 3.18, 0.03); Si (2.44, 4.89, 0.05); Si (0.83, 5.60, -0.01); Si (-1.19, 5.54, -0.02); Si (-2.97, 5.26, 0.11); Si (-3.95, 3.36, 0.02); Si (-5.69, 2.87, 0.01); Si (-6.96, 2.07, -0.07); Si (-2.28, -2.22, -0.00); Si (-6.23, -2.15, -0.01); Si (-5.24, -3.84, 0.03); Si (-3.19, -3.85, -0.02); Si (6.13, -2.08, -0.06); Si (2.26, -2.08, 0.01); Si (3.15, -3.78, 0.08); Si (5.19, -3.87, -0.05)

Relaxed: Si26
Energy released: 4741 kJ/mol, ±2%

Relaxed positions (Å):
Si -4.38 -1.10 0.66
Si -2.48 0.38 0.72
Si -2.37 1.31 -1.93
Si -0.84 -0.22 -1.11
Si 0.81 0.84 0.16
Si 0.14 2.63 1.62
Si 1.58 0.11 2.50
Si 4.06 -0.35 1.90
Si 4.91 0.15 -0.18
Si 3.00 1.39 0.51
Si 2.30 3.55 1.19
Si 2.71 5.69 0.55
Si 0.73 4.77 -0.07
Si -1.52 3.82 0.46
Si -1.28 5.58 -1.04
Si -2.50 3.61 -1.79
Si -3.54 2.54 0.04
Si -4.43 0.60 -1.01
Si -1.15 -2.12 -2.55
Si -2.59 -2.00 -0.51
Si -1.94 -4.19 -1.05
Si 0.21 -4.05 -2.10
Si 2.81 -2.24 2.50
Si 1.52 -1.45 0.60
Si -0.21 -2.79 -0.20
Si 3.73 -2.03 0.09